Calculated conformers (gas phase, atoms numbered as in the SMILES, hydrogens last, machine-learned potential, ±0.1 kcal/mol):

COC(=O)c1ccc2cc(N(C)C)oc2c1:

conformer: shape, relative energy (kcal/mol)
1: C1-O2-C3-O4 0°; O2-C3-C5-C6 0°; C9-C10-N11-C12 -8°, 0.00
2: C1-O2-C3-O4 0°; O2-C3-C5-C6 180°; C9-C10-N11-C12 -147°, 0.03

COC(=O)c1ccc2cc(N)oc2c1:

1: C1-O2-C3-O4 0°; O2-C3-C5-C6 1°; C9-C10-N11-H21 25°, 0.00
2: C1-O2-C3-O4 0°; O2-C3-C5-C6 -180°; C9-C10-N11-H21 25°, 0.02

COC(=O)c1ccc2cc(NC(C)=O)oc2c1:

1: C1-O2-C3-O4 0°; O2-C3-C5-C6 -1°; C9-C10-N11-C12 0°; C10-N11-C12-C13 -179°, 0.00
2: C1-O2-C3-O4 0°; O2-C3-C5-C6 -180°; C9-C10-N11-C12 1°; C10-N11-C12-C13 179°, 0.09
3: C1-O2-C3-O4 0°; O2-C3-C5-C6 180°; C9-C10-N11-C12 0°; C10-N11-C12-C13 0°, 2.56
4: C1-O2-C3-O4 0°; O2-C3-C5-C6 0°; C9-C10-N11-C12 1°; C10-N11-C12-C13 0°, 2.58
5: C1-O2-C3-O4 0°; O2-C3-C5-C6 0°; C9-C10-N11-C12 179°; C10-N11-C12-C13 1°, 3.60

COC(=O)c1ccc2cc(O)oc2c1:

1: C1-O2-C3-O4 0°; O2-C3-C5-C6 -1°; C9-C10-O11-H21 180°, 0.00
2: C1-O2-C3-O4 0°; O2-C3-C5-C6 -180°; C9-C10-O11-H21 180°, 0.06
3: C1-O2-C3-O4 0°; O2-C3-C5-C6 -180°; C9-C10-O11-H21 1°, 1.02
4: C1-O2-C3-O4 0°; O2-C3-C5-C6 -1°; C9-C10-O11-H21 0°, 1.10